Reaction thermochemistry, calculated (gas phase, 298.15 K, machine-learned potential, ±0.7 kcal/mol):

reaction: type | ΔH (kcal/mol) | Gibbs energy of reaction (kcal/mol)
COP(=O)(OC)OCC(C)C + methane, C -> propane, CCC + CCOP(=O)(OC)OC: exchange of groups with methane | 4.6 | 2.4
COP(=O)(OC)OCC(C)C + water, O -> CC(C)CO + COP(=O)(O)OC: hydrolysis of the phosphate | 3.6 | 1.9
COP(=O)(OC)OCC(C)C + water, O -> methanol, CO + COP(=O)(O)OCC(C)C: hydrolysis of the phosphate | 3.0 | 2.1
COP(=O)(OC)OCC(C)C + chlorine, ClCl -> COP(=O)(OC)OCC(C)CCl + hydrogen chloride, Cl: chlorination of a saturated carbon | -28.8 | -27.6
COP(=O)(OC)OCC(C)C + chlorine, ClCl -> COP(=O)(OC)OCC(C)(C)Cl + hydrogen chloride, Cl: chlorination of a saturated carbon | -32.5 | -31.4
COP(=O)(OC)OCC(F)F + chlorine, ClCl -> COP(=O)(OCCl)OCC(F)F + hydrogen chloride, Cl: chlorination of a saturated carbon | -26.2 | -25.1
COP(=O)(OC)OCC(F)F + chlorine, ClCl -> COP(=O)(OC)OC(Cl)C(F)F + hydrogen chloride, Cl: chlorination of a saturated carbon | -26.3 | -25.5
COP(=O)(OC)OCC(F)F + methane, C -> CCOP(=O)(OC)OC + FCF: exchange of groups with methane | 6.1 | 3.6
COP(=O)(OC)OCC(F)F + water, O -> methanol, CO + COP(=O)(O)OCC(F)F: hydrolysis of the phosphate | 3.2 | 2.2
COP(=O)(OC)OCC(F)F + methane, C -> CC(F)F + trimethyl phosphate, COP(=O)(OC)OC: exchange of groups with methane | 1.9 | -0.5
COP(=O)(OC)OCC(F)F + water, O -> COP(=O)(O)OC + OCC(F)F: hydrolysis of the phosphate | 1.2 | -0.6
COP(=O)(OC)OCC=O + hydroxylamine, NO -> COP(=O)(OC)OCC=NO + water, O: oxime formation | -12.6 | -11.8
COP(=O)(OC)OCC=O + methane, C -> acetaldehyde, CC=O + trimethyl phosphate, COP(=O)(OC)OC: exchange of groups with methane | 2.5 | -0.2
COP(=O)(OC)OCC=O + methylamine, CN -> CN=CCOP(=O)(OC)OC + water, O: imine formation with methylamine | -4.8 | -4.3
COP(=O)(OC)OCC=O + hydrogen peroxide, OO -> COP(=O)(OC)OCC(=O)O + water, O: oxidation of the C(=O)-H group with hydrogen peroxide | -88.4 | -86.4
COP(=O)(OC)OCC=O + water, O -> methanol, CO + COP(=O)(O)OCC=O: hydrolysis of the phosphate | 0.5 | 0.2
COP(=O)(OC)OCC=O + water, O -> COP(=O)(O)OC + O=CCO: hydrolysis of the phosphate | -0.5 | -2.2
COP(=O)(OC)OCC=O + methane, C -> formaldehyde, C=O + CCOP(=O)(OC)OC: exchange of groups with methane | 7.4 | 5.4
COP(=O)(OC)OCC=O + chlorine, ClCl -> COP(=O)(OC)OC(Cl)C=O + hydrogen chloride, Cl: chlorination of a saturated carbon | -27.7 | -27.0